Calculated positions (Å) and forces (kJ/mol/Å, ±0.9), distorted molecules. Atoms in the order of the SMILES, hydrogens last

# COC(=O)c1cc(-c2ccc(N)cc2)[nH]n1

Energy above the relaxed shape: 31.9 kJ/mol

atom x y z Fx Fy Fz
C1 2.750 -5.234 -0.793 -3.8 -1.5 -1.9
O2 2.528 -3.897 -0.336 1.7 -3.5 -0.4
C3 1.364 -3.373 -0.727 7.6 -3.3 2.4
O4 0.555 -3.954 -1.411 1.7 0.9 1.4
C5 1.156 -1.999 -0.236 -129.7 24.1 -60.8
C6 -0.047 -1.228 -0.546 599.0 207.9 427.1
C7 0.267 -0.015 0.153 -94.6 -112.7 -100.7
C8 -0.514 1.213 0.269 6.8 4.8 5.3
C9 0.098 2.461 0.397 -2.9 2.6 2.2
C10 -0.655 3.621 0.508 0.9 -1.8 -0.6
C11 -2.050 3.565 0.484 -0.7 -2.8 -0.5
N12 -2.811 4.719 0.651 -0.4 0.7 -0.2
C13 -2.668 2.318 0.349 2.1 2.6 0.4
C14 -1.911 1.163 0.247 1.6 1.0 -0.1
N15 1.487 -0.168 0.735 -44.3 -13.7 -29.5
N16 2.048 -1.363 0.522 -38.8 -16.2 -27.5
H17 2.752 -5.268 -1.880 -0.1 0.3 0.5
H18 3.717 -5.517 -0.399 3.2 -0.9 1.4
H19 1.972 -5.897 -0.420 1.3 1.4 -0.4
H20 -0.830 -1.471 -1.098 -305.0 -93.5 -215.9
H21 1.178 2.539 0.382 0.0 0.3 -0.4
H22 -0.160 4.578 0.605 0.4 1.4 0.2
H23 -3.740 4.669 0.268 0.4 -0.1 0.1
H24 -2.346 5.570 0.387 -0.2 0.5 0.2
H25 -3.748 2.256 0.341 -1.1 0.0 -0.3
H26 -2.406 0.206 0.161 0.1 -0.8 0.3
H27 1.951 0.483 1.343 -5.2 2.4 -2.3

Bond to hydrogen, length, relaxed length, force on H away from its neighbour:
C1–H17 1.088 1.088 -0.5
C1–H18 1.082 1.082 3.6
C1–H19 1.088 1.088 -1.9
C6–H20 0.988 1.074 385.2
C9–H21 1.083 1.083 0.0
C10–H22 1.082 1.082 1.4
N12–H23 1.006 1.006 -0.4
N12–H24 1.005 1.005 0.3
C13–H25 1.082 1.082 1.1
C14–H26 1.081 1.081 0.6
N15–H27 1.004 1.004 -2.2

# CS(=O)(=O)c1ncccc1CO

Energy above the relaxed shape: 33.0 kJ/mol

atom x y z Fx Fy Fz
C1 1.992 -2.218 0.109 -189.0 -57.4 21.2
S2 1.758 -0.487 0.088 -91.2 -53.2 -137.4
O3 2.450 0.053 -1.033 32.9 20.3 -40.3
O4 2.024 0.029 1.375 44.7 58.0 165.5
C5 0.009 -0.283 -0.195 -184.4 -111.2 -79.4
N6 -0.667 -1.413 -0.547 -38.7 146.5 38.6
C7 -2.025 -1.268 -0.776 253.1 12.0 33.7
C8 -2.664 -0.061 -0.682 130.2 20.6 60.9
C9 -1.942 1.081 -0.290 -128.5 -94.6 -81.9
C10 -0.604 0.992 -0.095 231.0 -18.7 51.8
C11 0.227 2.195 0.326 -148.1 59.3 -15.5
O12 0.300 2.293 1.717 102.3 -70.7 105.8
H13 1.695 -2.672 -0.838 17.9 25.5 9.9
H14 3.011 -2.334 0.319 147.6 -22.5 19.4
H15 1.383 -2.667 0.916 34.1 35.4 -38.2
H16 -2.491 -2.179 -1.047 -55.9 -50.9 -21.6
H17 -3.685 -0.025 -0.868 -156.0 21.4 -26.4
H18 -2.483 1.999 -0.222 4.1 55.5 14.8
H19 -0.347 3.088 0.035 28.4 -20.8 -16.4
H20 1.189 2.244 -0.154 41.1 -18.9 -21.2
H21 0.977 1.646 2.033 -75.6 64.6 -43.4

Bond to hydrogen, length, relaxed length, force on H away from its neighbour:
C1–H13 1.091 1.085 -24.1
C1–H14 1.047 1.087 150.1
C1–H15 1.106 1.085 -61.0
C7–H16 1.059 1.082 73.9
C8–H17 1.038 1.079 158.9
C9–H18 1.068 1.083 46.6
C11–H19 1.101 1.089 -27.3
C11–H20 1.076 1.092 45.3
O12–H21 0.988 0.964 -108.0